Conformers, computed (isolated molecules, atoms numbered as in the SMILES, hydrogens last, machine-learned potential, ±0.1 kcal/mol)

CC(C)(C)C/C=C\CCO:

conformer: shape | ΔE (kcal/mol)
- 1: C1-C2-C5-C6 65°; C2-C5-C6-C7 -105°; C6-C7-C8-C9 -103°; C7-C8-C9-O10 63°; C8-C9-O10-H28 -52° | 0.00
- 2: C1-C2-C5-C6 179°; C2-C5-C6-C7 109°; C6-C7-C8-C9 -118°; C7-C8-C9-O10 -179°; C8-C9-O10-H28 62° | 1.63
- 3: C1-C2-C5-C6 -64°; C2-C5-C6-C7 107°; C6-C7-C8-C9 106°; C7-C8-C9-O10 176°; C8-C9-O10-H28 179° | 1.63
- 4: C1-C2-C5-C6 58°; C2-C5-C6-C7 106°; C6-C7-C8-C9 -128°; C7-C8-C9-O10 -61°; C8-C9-O10-H28 -65° | 1.92

CCCO[C@]12CC[C@H]1C[C@H](OC(F)(F)F)[C@H]2C(C)=O:

- 1: C1-C2-C3-O4 66°; C2-C3-O4-C5 -158°; C3-O4-C5-C6 166°; C9-C10-O11-C12 89°; C10-O11-C12-F13 -60° | 0.00
- 2: C1-C2-C3-O4 -61°; C2-C3-O4-C5 -168°; C3-O4-C5-C6 161°; C9-C10-O11-C12 168°; C10-O11-C12-F13 -173° | 0.47
- 3: C1-C2-C3-O4 179°; C2-C3-O4-C5 -178°; C3-O4-C5-C6 157°; C9-C10-O11-C12 92°; C10-O11-C12-F13 -177° | 0.49
- 4: C1-C2-C3-O4 66°; C2-C3-O4-C5 -156°; C3-O4-C5-C6 165°; C9-C10-O11-C12 169°; C10-O11-C12-F13 -172° | 0.49
- 5: C1-C2-C3-O4 67°; C2-C3-O4-C5 -158°; C3-O4-C5-C6 62°; C9-C10-O11-C12 92°; C10-O11-C12-F13 64° | 0.74

CCCO[C@]12CC[C@H]1C[C@@H](OC(F)(F)F)[C@H]2C(C)=O:

- 1: C1-C2-C3-O4 -66°; C2-C3-O4-C5 165°; C3-O4-C5-C6 -71°; C9-C10-O11-C12 -93°; C10-O11-C12-F13 -64° | 0.00
- 2: C1-C2-C3-O4 66°; C2-C3-O4-C5 -158°; C3-O4-C5-C6 61°; C9-C10-O11-C12 -97°; C10-O11-C12-F13 -61° | 0.79
- 3: C1-C2-C3-O4 -65°; C2-C3-O4-C5 158°; C3-O4-C5-C6 42°; C9-C10-O11-C12 -93°; C10-O11-C12-F13 58° | 1.05
- 4: C1-C2-C3-O4 -178°; C2-C3-O4-C5 -165°; C3-O4-C5-C6 165°; C9-C10-O11-C12 -98°; C10-O11-C12-F13 59° | 1.16
- 5: C1-C2-C3-O4 180°; C2-C3-O4-C5 175°; C3-O4-C5-C6 -65°; C9-C10-O11-C12 -144°; C10-O11-C12-F13 -56° | 1.92